Calculated electron affinities of radicals (isolated molecules, 298.15 K, ±1.9 kJ/mol):

radical: anion; electron affinity (kJ/mol)
COC([O])C=CC=O: COC([O-])C=CC=O; 292.1
[O]N1CCC(Cl)CC1: [O-]N1CCC(Cl)CC1; 83.3